**Isomers of C8H12ClF3N2, computed (gas phase, 298.15 K, ±0.2 kcal/mol)**

isomer: relative enthalpy (kcal/mol)
- N[C@@]1(Cl)C[C@@H]2C[C@]2(C(F)(F)F)CCN1: 1.3
- N[C@@]1(Cl)C[C@H]2C[C@@]2(C(F)(F)F)CCN1: 0.0
- N[C@@]1(Cl)C[C@@H]2C[C@@]2(C(F)(F)F)CCN1: 20.8
- N[C@@]1(Cl)C[C@H]2C[C@]2(C(F)(F)F)CCN1: 17.3